Conformers (computed, isolated molecules, atoms numbered as in the SMILES, hydrogens last, ±0.4 kJ/mol)

**CO[C@H]1CCO[C@H]([C@@H](C/C=N/O)c2nnc[nH]2)CC1**

conformer	shape	relative energy (kJ/mol)
1	C1-O2-C3-C4 80°; O6-C7-C8-C9 171°; C7-C8-C9-C10 -165°; C8-C9-C10-N11 108°; C10-N11-O12-H33 -179°; hydrogen bond N17-H···O6 2.18 Å	0.00
2	C1-O2-C3-C4 163°; O6-C7-C8-C9 52°; C7-C8-C9-C10 -162°; C8-C9-C10-N11 0°; C10-N11-O12-H33 -175°; hydrogen bond N17-H···N11 2.22 Å	2.11
3	C1-O2-C3-C4 69°; O6-C7-C8-C9 168°; C7-C8-C9-C10 -71°; C8-C9-C10-N11 -7°; C10-N11-O12-H33 -179°; hydrogen bond N17-H···O6 2.18 Å	3.63
4	C1-O2-C3-C4 157°; O6-C7-C8-C9 172°; C7-C8-C9-C10 -71°; C8-C9-C10-N11 -5°; C10-N11-O12-H33 179°; hydrogen bond N17-H···O6 2.14 Å	6.13
5	C1-O2-C3-C4 154°; O6-C7-C8-C9 -68°; C7-C8-C9-C10 60°; C8-C9-C10-N11 -124°; C10-N11-O12-H33 178°; hydrogen bond N17-H···O6 2.12 Å	10.99

**CO[C@H]1CCO[C@@H]([C@H](C/C=N/O)c2nnc[nH]2)CC1**

conformer	shape	relative energy (kJ/mol)
1	C1-O2-C3-C4 171°; O6-C7-C8-C9 -168°; C7-C8-C9-C10 64°; C8-C9-C10-N11 -113°; C10-N11-O12-H33 177°; hydrogen bond N17-H···O6 2.17 Å	0.00
2	C1-O2-C3-C4 68°; O6-C7-C8-C9 -164°; C7-C8-C9-C10 64°; C8-C9-C10-N11 -114°; C10-N11-O12-H33 177°; hydrogen bond N17-H···O6 2.23 Å	0.08
3	C1-O2-C3-C4 156°; O6-C7-C8-C9 -171°; C7-C8-C9-C10 162°; C8-C9-C10-N11 -112°; C10-N11-O12-H33 179°; hydrogen bond N17-H···O6 2.15 Å	2.72
4	C1-O2-C3-C4 69°; O6-C7-C8-C9 62°; C7-C8-C9-C10 171°; C8-C9-C10-N11 -122°; C10-N11-O12-H33 -179°; hydrogen bond N17-H···O6 2.11 Å	4.63
5	C1-O2-C3-C4 69°; O6-C7-C8-C9 -167°; C7-C8-C9-C10 64°; C8-C9-C10-N11 -115°; C10-N11-O12-H33 178°; hydrogen bond N17-H···O2 2.21 Å; hydrogen bond N17-H···O6 2.19 Å	4.67

**C#C/C=C/N(C)CCN**

conformer	shape	relative energy (kJ/mol)
1	C3-C4-N5-C6 -5°; C4-N5-C7-C8 87°; N5-C7-C8-N9 -61°; C7-C8-N9-H20 -62°	0.00
2	C3-C4-N5-C6 7°; C4-N5-C7-C8 -79°; N5-C7-C8-N9 -180°; C7-C8-N9-H20 173°	3.73
3	C3-C4-N5-C6 5°; C4-N5-C7-C8 89°; N5-C7-C8-N9 59°; C7-C8-N9-H20 175°	4.38
4	C3-C4-N5-C6 4°; C4-N5-C7-C8 -74°; N5-C7-C8-N9 -66°; C7-C8-N9-H20 169°	4.70
5	C3-C4-N5-C6 6°; C4-N5-C7-C8 -81°; N5-C7-C8-N9 180°; C7-C8-N9-H20 59°	4.82